Conformers, calculated (gas phase, atoms numbered as in the SMILES, hydrogens last, ±0.1 kcal/mol)

**CC(C)C[C@@](N)(C#N)CF**

conformer: shape | ΔE (kcal/mol)
- 1: C1-C2-C4-C5 -175°; C2-C4-C5-N6 166°; C4-C5-N6-H20 62°; C4-C5-C9-F10 173° | 0.00
- 2: C1-C2-C4-C5 -144°; C2-C4-C5-N6 -60°; C4-C5-N6-H20 -175°; C4-C5-C9-F10 179° | 0.02
- 3: C1-C2-C4-C5 -77°; C2-C4-C5-N6 -169°; C4-C5-N6-H20 64°; C4-C5-C9-F10 172° | 0.77
- 4: C1-C2-C4-C5 -176°; C2-C4-C5-N6 169°; C4-C5-N6-H20 -67°; C4-C5-C9-F10 58° | 0.96
- 5: C1-C2-C4-C5 -176°; C2-C4-C5-N6 167°; C4-C5-N6-H20 55°; C4-C5-C9-F10 58° | 1.23

**C[C@@](N)(Br)C#N**

conformer: shape; ΔE (kcal/mol)
- 1: C1-C2-N3-H10 -180°; 0.00
- 2: C1-C2-N3-H10 -55°; 3.09
- 3: C1-C2-N3-H10 -75°; 5.04

**CC(N)(C#N)C#N**

- 1: C1-C2-N3-H11 -180°; 0.00
- 2: C1-C2-N3-H11 -59°; 2.10

**C[C@@](N)(C#N)C(F)(F)F**

conformer: shape | ΔE (kcal/mol)
- 1: C1-C2-N3-H13 -180°; C1-C2-C6-F7 -59° | 0.00
- 2: C1-C2-N3-H13 -47°; C1-C2-C6-F7 66° | 2.17